Conformers, calculated (gas phase, atoms numbered as in the SMILES, hydrogens last, machine-learned potential, ±0.1 kcal/mol)

C=C(Cl)c1ccc(O)nn1

conformer	shape	energy above the lowest (kcal/mol)
1	C1-C2-C4-C5 -180°; C6-C7-O8-H15 -180°	0.00
2	C1-C2-C4-C5 27°; C6-C7-O8-H15 180°	2.50
3	C1-C2-C4-C5 180°; C6-C7-O8-H15 -1°	5.83

COC(=O)[C@H]1CCC[C@@H](OC(C)=O)C1

conformer	shape	energy above the lowest (kcal/mol)
1	C1-O2-C3-O4 1°; O2-C3-C5-C6 80°; C8-C9-O10-C11 -157°; C9-O10-C11-C12 -179°; C3 on C5 equatorial; O10 on C9 equatorial	0.00
2	C1-O2-C3-O4 1°; O2-C3-C5-C6 75°; C8-C9-O10-C11 -81°; C9-O10-C11-C12 179°; C3 on C5 equatorial; O10 on C9 equatorial	0.01
3	C1-O2-C3-O4 -1°; O2-C3-C5-C6 158°; C8-C9-O10-C11 -156°; C9-O10-C11-C12 -180°; C3 on C5 equatorial; O10 on C9 equatorial	0.08
4	C1-O2-C3-O4 -1°; O2-C3-C5-C6 162°; C8-C9-O10-C11 -82°; C9-O10-C11-C12 179°; C3 on C5 equatorial; O10 on C9 equatorial	0.11
5	C1-O2-C3-O4 0°; O2-C3-C5-C6 -75°; C8-C9-O10-C11 -157°; C9-O10-C11-C12 -179°; C3 on C5 equatorial; O10 on C9 equatorial	0.81

O=C(O)c1ccc2nc(CO)[nH]c2c1

conformer	shape	energy above the lowest (kcal/mol)
1	O1-C2-O3-H15 0°; O1-C2-C4-C5 179°; N8-C9-C10-O11 -179°; C9-C10-O11-H20 -179°	0.00
2	O1-C2-O3-H15 0°; O1-C2-C4-C5 179°; N8-C9-C10-O11 153°; C9-C10-O11-H20 -77°	0.08
3	O1-C2-O3-H15 0°; O1-C2-C4-C5 0°; N8-C9-C10-O11 -180°; C9-C10-O11-H20 179°	0.14
4	O1-C2-O3-H15 0°; O1-C2-C4-C5 1°; N8-C9-C10-O11 -153°; C9-C10-O11-H20 77°	0.24
5	O1-C2-O3-H15 173°; O1-C2-C4-C5 162°; N8-C9-C10-O11 176°; C9-C10-O11-H20 179°	5.64

Cc1ccc(CC(=O)/N=C/B(O)O)cc1

conformer	shape	energy above the lowest (kcal/mol)
1	C4-C5-C6-C7 73°; C5-C6-C7-O8 -109°; C6-C7-N9-C10 -97°; N9-C10-B11-O12 1°; C10-B11-O12-H24 1°	0.00
2	C4-C5-C6-C7 -114°; C5-C6-C7-O8 -17°; C6-C7-N9-C10 -131°; N9-C10-B11-O12 -179°; C10-B11-O12-H24 -179°	1.30
3	C4-C5-C6-C7 72°; C5-C6-C7-O8 -107°; C6-C7-N9-C10 -96°; N9-C10-B11-O12 -178°; C10-B11-O12-H24 0°	2.43
4	C4-C5-C6-C7 -112°; C5-C6-C7-O8 -18°; C6-C7-N9-C10 -136°; N9-C10-B11-O12 178°; C10-B11-O12-H24 0°	3.89

Cc1ccc(CC(=O)/N=C\B(O)O)cc1

conformer	shape	energy above the lowest (kcal/mol)
1	C4-C5-C6-C7 -98°; C5-C6-C7-O8 -105°; C6-C7-N9-C10 -108°; N9-C10-B11-O12 149°; C10-B11-O12-H24 180°; hydrogen bond O13-H···O8 1.97 Å	0.00
2	C4-C5-C6-C7 84°; C5-C6-C7-O8 -95°; C6-C7-N9-C10 -107°; N9-C10-B11-O12 150°; C10-B11-O12-H24 180°; hydrogen bond O13-H···O8 1.99 Å	0.05
3	C4-C5-C6-C7 -95°; C5-C6-C7-O8 -97°; C6-C7-N9-C10 -107°; N9-C10-B11-O12 -33°; C10-B11-O12-H24 2°; hydrogen bond O12-H···O8 1.98 Å	0.05
4	C4-C5-C6-C7 89°; C5-C6-C7-O8 101°; C6-C7-N9-C10 121°; N9-C10-B11-O12 -63°; C10-B11-O12-H24 4°	4.46

NCC(=O)C(=O)CC1CCC1

conformer	shape	energy above the lowest (kcal/mol)
1	H12-N1-C2-C3 56°; N1-C2-C3-O4 -1°; C2-C3-C5-O6 1°; C3-C5-C7-C8 175°; C5-C7-C8-C9 -174°	0.00
2	H12-N1-C2-C3 58°; N1-C2-C3-O4 -1°; C2-C3-C5-O6 6°; C3-C5-C7-C8 90°; C5-C7-C8-C9 -174°	0.38
3	H12-N1-C2-C3 -33°; N1-C2-C3-O4 13°; C2-C3-C5-O6 -4°; C3-C5-C7-C8 172°; C5-C7-C8-C9 -70°	0.56
4	H12-N1-C2-C3 -35°; N1-C2-C3-O4 13°; C2-C3-C5-O6 -6°; C3-C5-C7-C8 -75°; C5-C7-C8-C9 -168°	0.75
5	H12-N1-C2-C3 -57°; N1-C2-C3-O4 1°; C2-C3-C5-O6 1°; C3-C5-C7-C8 178°; C5-C7-C8-C9 -173°	0.76